## Calculated electron affinities of radicals (gas phase, 298.15 K, from a machine-learned potential, ±0.5 kcal/mol)

radical	anion	electron affinity (kcal/mol)
CC(=O)[CH]C=CN=[N+]=[N-]	CC(=O)[CH-]C=CN=[N+]=[N-]	46.2
C[C](C=O)CC(C)=O	CC(=O)C[C-](C)C=O	46.7
[CH2]C(=O)CC=CN=[N+]=[N-]	[CH2-]C(=O)CC=CN=[N+]=[N-]	48.7
CC(=O)[CH]C(C)C=O	CC(=O)[CH-]C(C)C=O	51.0
[CH2]C(=O)CC(C)C=O	[CH2-]C(=O)CC(C)C=O	51.5
[C]#CCN(C)C=O	[C-]#CCN(C)C=O	78.6